A relaxed molecule: computed positions (Å); atoms in the order of the SMILES, hydrogens last

**O=C(OO)[C@@H]1C[C@H](F)CO1**

17
O=C(OO)[C@@H]1C[C@H](F)CO1
O -2.267 -0.947 -0.296
C -1.443 -0.347 0.351
O -1.157 -0.639 1.624
O -1.949 -1.755 2.062
C -0.637 0.830 -0.173
C 0.207 0.414 -1.376
C 1.437 -0.143 -0.688
F 1.186 -1.469 -0.344
C 1.546 0.690 0.581
O 0.283 1.343 0.760
H -2.455 -1.944 1.243
H -1.357 1.610 -0.412
H -0.271 -0.315 -2.021
H 0.469 1.303 -1.948
H 2.338 -0.134 -1.296
H 1.759 0.044 1.431
H 2.311 1.459 0.499

C7 [C@H]: H15, F8, C9 anticlockwise seen from C6